Computed proton affinities of C#Cc1cc(OC)[nH]n1 (isolated molecules, 298.15 K, ±0.5 kcal/mol)

ion formed,atom,proton affinity (kcal/mol)
C#Cc1cc(OC)[nH][nH+]1,N,219.3
C#Cc1cc([OH+]C)[nH]n1,O,170.7